Reaction enthalpies from bond strengths, calculated (isolated molecules, 298.15 K, bond dissociation enthalpies in kJ/mol, machine-learned potential, ±1.8 kJ/mol):

COC=O + CCl -> CCOC=O + Cl: ΔH -43 kJ/mol
  broken: C-H in COC=O 417, C-Cl in CCl 350
  formed: C-C in CCOC=O 379, H-Cl in Cl 431